Calculated tautomeric equilibria (isolated molecules, 298.15 K, ±0.016 to 0.04 eV):

tautomer A: tautomer B, ΔH (A to B) (eV), ΔG (A to B) (eV), B at equilibrium (%)
- CC(=O)NCc1nncc2c(C)c(C)ccc12: C=C(O)NCc1nncc2c(C)c(C)ccc12, 1.124, 1.158, <1
- CC(=O)NCc1nncc2c(C)c(C)ccc12: CC(O)=NCc1nncc2c(C)c(C)ccc12, 0.494, 0.561, <1
- CC(=O)c1ccccc1C(=O)O: C=C(O)c1ccccc1C(=O)O, 0.447, 0.487, <1
- CCNC(=O)CC=O: CCN=C(O)CC=O, 0.620, 0.631, <1
- CCNC(=O)CC=O: CCNC(O)=CC=O, 0.145, 0.199, <1
- CCNC(=O)CC=O: CCNC(=O)C=CO, -0.105, -0.068, 93
- CCNC(=O)CC=O: CCN=C(O)C=CO, 0.516, 0.564, <1
- O=CCC=CC(=O)CCO: O=C(C=CC=CO)CCO, 0.083, 0.101, 2
- O=CCC=CC(=O)CCO: OC=CC=CC(O)=CCO, 0.484, 0.509, <1
- O=CCC=CC(=O)CCO: O=CCC=CC(O)=CCO, 0.411, 0.397, <1
- O=CCC=CC(=O)CCO: O=CC=CCC(O)=CCO, 0.360, 0.373, <1
- CP(C)CNC(=O)C(N)CN: CP(C)CN=C(O)C(N)CN, 0.586, 0.576, <1
- CP(C)CNC(=O)C(N)CN: CP(C)CNC(O)=C(N)CN, 1.210, 1.183, <1
- CP(C)CNC(=O)C(N)CN: CP(C)CNC(O)C(N)=CN, 1.139, 1.102, <1
- CP(C)CNC(=O)C(N)CN: CP(C)CNC(O)C(=N)CN, 1.119, 1.090, <1
- CSC1CCN(CN)C(=O)C1: CSC1C=C(O)N(CN)CC1, 0.907, 0.921, <1
- Oc1ccnc(O)n1: O=c1cc[nH]c(O)n1, 0.286, 0.265, <1
- Oc1ccnc(O)n1: O=C1CC=NC(=O)N1, 0.221, 0.168, <1
- Oc1ccnc(O)n1: O=C1N=CCC(O)=N1, 0.894, 0.854, <1
- Oc1ccnc(O)n1: O=c1cc[nH]c(=O)[nH]1, -0.473, -0.491, >99
- CN(C)c1nc(N)c[nH]1: CN(C)c1ncc(N)[nH]1, 0.104, 0.093, 3
- COC1CCCCC(N)(OC(=O)c2cnc(N)nc2)C1: COC1CCCCC(N)(OC(=O)c2cnc(=N)[nH]c2)C1, 0.725, 0.716, <1
- COC1CCCCC(N)(OC(=O)c2cnc(N)nc2)C1: COC1CCCCC(N)(OC(=O)C2C=NC(=N)N=C2)C1, 1.626, 1.620, <1
- COC1CCCCC(N)(OC(=O)c2cnc(N)nc2)C1: COC1CCCCC(N)(OC(O)=C2C=NC(=N)N=C2)C1, 1.925, 1.944, <1
- CN(C)c1ccc2c([N+](=O)[O-])c[nH]c2c1: CN(C)c1ccc2c(c1)N=CC2[N+](=O)[O-], 0.602, 0.587, <1
- CN(C)c1ccc2c([N+](=O)[O-])c[nH]c2c1: CN(C)c1ccc2c(c1)N=CC2=[N+]([O-])O, 0.647, 0.635, <1
- NC(=O)c1cccc(OCC(F)(F)F)c1: N=C(O)c1cccc(OCC(F)(F)F)c1, 0.512, 0.524, <1
- CCCCCCC(C)=O: C=C(O)CCCCCC, 0.545, 0.598, <1
- CCCCCCC(C)=O: CCCCCC=C(C)O, 0.476, 0.499, <1